Effects of one substituent (computed, gas phase, 298.15 K, ±2 kJ/mol)

**Bond dissociation enthalpy**

substituent: molecule; product; bond dissociation enthalpy (kJ/mol)
methyl: CCCOc1ccccc1; CC[CH]Oc1ccccc1 + [H]; 403.7
chloromethyl: ClCCCOc1ccccc1; ClCC[CH]Oc1ccccc1 + [H]; 404.7
methoxy: COCCOc1ccccc1; COC[CH]Oc1ccccc1 + [H]; 401.9
propargyl: C#CCCCOc1ccccc1; C#CCC[CH]Oc1ccccc1 + [H]; 404.4
phenyl: c1ccc(CCOc2ccccc2)cc1; [CH](Cc1ccccc1)Oc1ccccc1 + [H]; 404.1
chloro: ClCCOc1ccccc1; ClC[CH]Oc1ccccc1 + [H]; 394.2
H: CCOc1ccccc1; C[CH]Oc1ccccc1 + [H]; 402.0
hydroxy: OCCOc1ccccc1; OC[CH]Oc1ccccc1 + [H]; 406.3
cyano: N#CCCOc1ccccc1; N#CC[CH]Oc1ccccc1 + [H]; 406.0
4-fluorophenyl: Fc1ccc(CCOc2ccccc2)cc1; Fc1ccc(C[CH]Oc2ccccc2)cc1 + [H]; 403.8

ethynyl: C#CCC(C)(N)O; C#CC[C](C)N + [OH]; 402.4
cyano: CC(N)(O)CC#N; C[C](N)CC#N + [OH]; 398.7
methyl: CCC(C)(N)O; CC[C](C)N + [OH]; 396.3
2-oxopropyl: CC(=O)CCC(C)(N)O; C[C](N)CCC(C)=O + [OH]; 402.0
4-pyridyl: CC(N)(O)Cc1ccncc1; C[C](N)Cc1ccncc1 + [OH]; 395.9
hydroxy: CC(N)(O)CO; C[C](N)CO + [OH]; 404.9
H: CC(C)(N)O; C[C](C)N + [OH]; 396.4
carboxy: CC(N)(O)CC(=O)O; C[C](N)CC(=O)O + [OH]; 402.2
phenyl: CC(N)(O)Cc1ccccc1; C[C](N)Cc1ccccc1 + [OH]; 400.3

**Deprotonation enthalpy**

substituent: molecule; product; deprotonation enthalpy (kJ/mol)
4-fluorophenyl: N#CCCc1ccc(F)cc1; N#C[CH-]Cc1ccc(F)cc1; 1538.3
phenoxy: N#CCCOc1ccccc1; N#C[CH-]COc1ccccc1; 1505.1
4-cyanophenyl: N#CCCc1ccc(C#N)cc1; N#C[CH-]Cc1ccc(C#N)cc1; 1511.9
vinyl: C=CCCC#N; C=CC[CH-]C#N; 1556.4
benzyl: N#CCCCc1ccccc1; N#C[CH-]CCc1ccccc1; 1554.7
trimethylsilyl: C[Si](C)(C)CCC#N; C[Si](C)(C)C[CH-]C#N; 1556.9
isopropenyl: C=C(C)CCC#N; C=C(C)C[CH-]C#N; 1552.4
4-aminophenyl: N#CCCc1ccc(N)cc1; N#C[CH-]Cc1ccc(N)cc1; 1557.5
ethyl: CCCCC#N; CCC[CH-]C#N; 1569.7
aminomethyl: N#CCCCN; N#C[CH-]CCN; 1554.9
chloromethyl: N#CCCCCl; N#C[CH-]CCCl; 1528.0
2-oxopropyl: CC(=O)CCCC#N; CC(=O)CC[CH-]C#N; 1549.4
ethynyl: C#CCCC#N; C#CC[CH-]C#N; 1550.0
propynyl: CC#CCCC#N; CC#CC[CH-]C#N; 1560.7
hydroxymethyl: N#CCCCO; N#C[CH-]CCO; 1529.5
oxiranyl: N#CCCC1CO1; N#C[CH-]CC1CO1; 1543.9
4-(trifluoromethyl)phenyl: N#CCCc1ccc(C(F)(F)F)cc1; N#C[CH-]Cc1ccc(C(F)(F)F)cc1; 1522.9
cyanomethyl: N#CCCCC#N; N#C[CH-]CCC#N; 1517.0
tert-butyl: CC(C)(C)CCC#N; CC(C)(C)C[CH-]C#N; 1554.9
methoxycarbonyl: COC(=O)CCC#N; COC(=O)C[CH-]C#N; 1541.3
hydroxy: N#CCCO; N#C[CH-]CO; 1521.8
allyl: C=CCCCC#N; C=CCC[CH-]C#N; 1561.9
2-hydroxyethyl: N#CCCCCO; N#C[CH-]CCCO; 1557.7
carboxymethyl: N#CCCCC(=O)O; N#C[CH-]CCC(=O)O; 1547.0
formyl: N#CCCC=O; N#C[CH-]CC=O; 1518.3
amino: N#CCCN; N#C[CH-]CN; 1548.9
methoxy: COCCC#N; COC[CH-]C#N; 1528.1
2-furyl: N#CCCc1ccco1; N#C[CH-]Cc1ccco1; 1552.6
carbamoyl: N#CCCC(N)=O; N#C[CH-]CC(N)=O; 1517.0
phenyl: N#CCCc1ccccc1; N#C[CH-]Cc1ccccc1; 1549.1
fluoro: N#CCCF; N#C[CH-]CF; 1499.8
cyclopropyl: N#CCCC1CC1; N#C[CH-]CC1CC1; 1568.8
propargyl: C#CCCCC#N; C#CCC[CH-]C#N; 1549.4
4-nitrophenyl: N#CCCc1ccc([N+](=O)[O-])cc1; N#C[CH-]Cc1ccc([N+](=O)[O-])cc1; 1505.6
trifluoromethyl: N#CCCC(F)(F)F; N#C[CH-]CC(F)(F)F; 1517.9
acetyl: CC(=O)CCC#N; CC(=O)C[CH-]C#N; 1535.2
cyclobutyl: N#CCCC1CCC1; N#C[CH-]CC1CCC1; 1566.7
methylsulfonyl: CS(=O)(=O)CCC#N; CS(=O)(=O)C[CH-]C#N; 1469.1
dimethylphosphino: CP(C)CCC#N; CP(C)C[CH-]C#N; 1537.2
4-pyridyl: N#CCCc1ccncc1; N#C[CH-]Cc1ccncc1; 1527.4